Geometry, calculated (isolated molecules, Å, at the energy minimum)

48
C17H25NO4S
C -3.182 -1.901 -1.215
H -2.852 -1.718 0.951
H -2.792 -2.919 -1.145
H -2.161 -1.869 -3.149
C -2.771 -1.121 0.041
C -3.263 0.063 -2.930
C -2.356 0.984 -2.084
H -3.127 0.201 -4.001
H 5.588 1.437 -0.309
H 0.567 1.288 -0.686
C -1.380 1.535 1.004
H -2.871 1.404 -1.224
H 0.714 -2.145 1.243
N 0.580 -2.319 3.317
H -4.329 0.102 -2.707
C -2.512 -1.174 -2.390
C 0.770 0.647 0.171
C 4.831 1.648 -1.064
O -0.654 0.019 3.121
S 1.823 -0.712 -0.497
H -1.864 1.795 -2.618
H -0.900 2.077 1.814
H 1.399 2.479 1.141
H -2.406 1.340 1.312
C -0.034 -1.975 2.012
H -3.410 -0.247 0.175
H 3.771 1.502 1.614
C -1.448 -0.231 -1.742
C -0.627 0.233 0.721
O 1.715 -1.903 3.506
C -0.466 -0.507 2.052
H -1.388 2.166 0.119
H 3.124 -0.849 1.542
C 3.498 1.971 -0.439
O 2.773 2.823 -0.902
C -1.336 -0.693 -0.287
C 3.101 1.187 0.807
H 1.475 1.057 2.188
C 1.645 1.421 1.174
H -0.741 -1.613 -0.342
H 4.139 -0.628 0.103
H 4.720 0.757 -1.684
H 5.143 2.475 -1.695
H -0.898 -2.620 1.872
C 3.219 -0.320 0.595
O -0.077 -2.974 4.106
H -4.263 -1.974 -1.335
H -0.487 -0.202 -2.254

Structure: CC(=O)[C@@H]1CS[C@@H]([C@](C)(C(=O)C[N+](=O)[O-])[C@H]2CC[C@H]3CC[C@H]32)C1

34
C11H18ClNOSSi
H -4.104 0.511 -0.108
H -1.494 -2.437 -0.858
H -1.806 1.056 2.759
C 0.731 -0.780 -2.666
H 1.457 0.019 -2.826
H 0.286 1.668 -0.940
H -0.252 -3.603 -1.305
C -1.995 0.327 0.094
H 1.965 1.249 -0.601
H 2.756 -2.843 -1.294
H -3.378 1.644 1.042
H -1.087 -0.944 1.486
H 1.225 -0.300 1.185
C 1.036 2.447 0.892
Si 0.770 -1.399 -0.908
C -0.857 0.044 1.064
C -3.356 0.618 0.672
C 2.483 -2.075 -0.569
H 0.997 -1.596 -3.342
C 0.969 1.330 -0.159
H -0.084 0.743 2.960
Cl 2.333 2.062 2.092
C 0.520 -0.024 0.391
H 3.236 -1.286 -0.626
H 2.546 -2.518 0.427
H -0.253 -0.408 -2.940
H -3.583 -0.044 1.507
S -0.552 2.726 1.714
C 1.403 3.714 0.259
N 1.679 4.703 -0.273
H -0.444 -3.145 0.381
C -0.850 1.024 2.238
C -0.478 -2.765 -0.642
O -1.819 0.281 -1.104

Structure: CC(=O)[C@@H]1CS[C@](Cl)(C#N)C[C@@H]1[Si](C)(C)C

34
C11H18ClNOSSi
H 1.129 -0.436 2.238
Cl -0.508 -1.614 4.236
H -3.000 1.746 -1.206
C -0.027 -0.025 0.450
H 0.750 -1.914 -2.172
H 2.957 1.033 1.023
H -1.207 -1.566 -0.499
H 3.173 -0.716 1.138
H 0.353 -1.867 1.553
C 0.224 -0.801 1.751
H -1.363 2.221 -0.781
C -1.954 1.669 -1.511
C 1.522 1.242 -1.924
H -3.453 -0.698 0.136
C 1.584 -1.796 -1.479
S -2.464 -1.381 2.136
Si 1.530 -0.127 -0.652
H -2.703 0.681 0.949
O -1.454 -0.376 -2.614
N -1.265 1.846 3.354
H 3.924 0.180 -0.176
C -1.561 0.214 -1.560
H -1.842 2.107 -2.497
H -0.150 1.033 0.717
C -2.552 -0.358 0.651
C -1.319 -0.511 -0.243
H 2.483 1.252 -2.443
H 2.511 -1.910 -2.045
H 1.542 -2.608 -0.751
C 3.027 0.111 0.442
C -1.112 0.718 3.146
H 1.395 2.220 -1.457
H 0.745 1.114 -2.677
C -0.913 -0.684 2.767

Structure: CC(=O)[C@@H]1CS[C@](Cl)(C#N)C[C@H]1[Si](C)(C)C

24
C8H13NOS
H -2.205 0.569 -2.359
C 0.640 -0.684 0.543
C -1.395 1.127 -1.881
O -1.120 -1.606 1.870
C -0.058 0.746 -2.506
H -1.621 2.189 -1.938
H -2.160 0.444 0.067
H 0.697 1.488 -2.243
C 1.218 0.724 0.609
S -0.247 1.796 0.578
H -0.050 -1.289 -2.505
H 1.852 0.907 -0.256
H 1.432 -1.408 0.325
C 0.769 -0.897 3.121
H 0.336 -1.498 3.914
C -1.222 0.633 -0.448
H -0.085 0.667 -3.591
H 0.713 0.155 3.402
N 0.297 -0.552 -1.909
H 1.820 -1.150 2.982
H 1.785 0.927 1.514
C -0.017 -1.104 1.852
H -1.007 -1.533 -0.547
C -0.371 -0.652 -0.596

Structure: CC(=O)[C@@H]1CS[C@H]2CCN[C@H]21

34
C10H16N2O4S2
C -0.379 0.856 2.631
H -0.812 1.075 -3.695
H -0.939 1.360 3.416
S 0.496 -1.751 0.597
H 1.186 0.805 0.064
H -3.632 0.500 -0.724
H -0.641 2.586 1.365
N 1.436 -1.841 -0.734
N 0.220 0.973 0.323
H 0.866 -1.976 -1.563
H -2.330 1.663 -0.399
S -2.948 0.414 1.564
C -1.258 1.127 -2.707
H 1.049 2.274 1.763
H -2.065 -1.383 -0.548
C 3.644 -0.813 0.059
C -1.096 -0.197 -2.021
O 2.879 0.170 -0.687
C 0.097 1.800 1.535
H 3.366 -0.902 1.097
C -2.686 0.653 -0.208
H 3.070 -1.519 -1.933
C -0.543 -0.250 0.478
C -1.639 -0.380 -0.608
C 2.694 -1.221 -0.963
C -1.240 -0.147 1.868
H -0.771 1.895 -2.106
H 4.699 -0.825 -0.178
H -2.313 1.389 -2.788
O -0.537 -1.123 -2.580
H -1.299 -1.112 2.365
O -0.402 -2.856 0.528
O 1.363 -1.572 1.720
H 0.465 0.327 3.070

Structure: CC(=O)[C@@H]1CS[C@@H]2CCN[C@@]21S(=O)(=O)N[C@@H]1CO1

34
C10H16N2O4S2
C -2.339 -0.212 -0.311
H 1.067 3.380 1.324
C 0.501 1.103 2.314
H -0.649 -1.294 0.336
N 1.199 -1.287 -1.241
N -1.032 -0.359 0.383
H -3.284 1.750 -0.627
H 1.995 -0.145 3.157
O -0.295 -3.094 -0.655
H -1.459 2.054 0.860
H 1.705 -3.793 -0.479
C 1.128 2.745 0.444
H -0.060 -2.327 -2.606
H 0.406 -0.266 3.947
C 0.916 -0.172 2.993
H 0.689 -4.618 -1.773
C -1.167 1.842 -0.171
C -2.362 1.232 -0.878
O -0.317 0.100 -2.669
H 2.202 -1.339 -1.346
H -2.446 -0.942 -1.113
C 0.940 1.262 0.862
C 0.876 -3.738 -1.174
H 0.698 -1.031 2.361
C -0.173 0.697 -0.041
H 1.870 0.710 0.724
H -2.235 1.227 -1.956
S -0.196 3.241 -0.736
S 0.668 0.243 -1.641
H 2.078 2.887 -0.061
O 1.877 0.979 -1.852
H -3.137 -0.373 0.411
O -0.130 1.966 2.882
C 0.467 -2.429 -1.667

Structure: CC(=O)[C@@H]1CS[C@H]2CCN[C@@]21S(=O)(=O)N[C@H]1CO1